Reaction enthalpies from bond strengths, computed (isolated molecules, 298.15 K, bond dissociation enthalpies in kcal/mol, ±0.4 kcal/mol)

NCOCCl + Cl -> NC(Cl)OCCl + [H][H]: ΔH 11.2 kcal/mol
  broken: C-H in NCOCCl 96.6, Cl-H in Cl 103.0
  formed: C-Cl in NC(Cl)OCCl 84.3, H-H in [H][H] 104.1